Computed electron affinities of radicals (isolated molecules, 298.15 K, from a machine-learned potential, ±1.8 kJ/mol)

radical: anion; electron affinity (kJ/mol)
- CC(C)C(C)[NH]: CC(C)C(C)[NH-]; 84
- [O]OCC=CC1CC1: [O-]OCC=CC1CC1; 138
- C=C([CH]C#N)C1CC1: C=C([CH-]C#N)C1CC1; 168
- OOC[S]: OOC[S-]; 257